Conformers, computed (gas phase, atoms numbered as in the SMILES, hydrogens last, from a machine-learned potential, ±0.4 kJ/mol)

**C=C(C)[C@H]1CCC=C[C@H]1O**

| conformer | shape | ΔE (kJ/mol) |
| --- | --- | --- |
| 1 | C1-C2-C4-C5 -24°; C8-C9-O10-H24 170° | 0.00 |
| 2 | C1-C2-C4-C5 -1°; C8-C9-O10-H24 56° | 3.01 |
| 3 | C1-C2-C4-C5 136°; C8-C9-O10-H24 38° | 5.83 |
| 4 | C1-C2-C4-C5 -90°; C8-C9-O10-H24 78° | 5.93 |
| 5 | C1-C2-C4-C5 -121°; C8-C9-O10-H24 40° | 11.02 |

**COc1ccc([C@H]2C[N@@]2SC)cc1**

| conformer | shape | ΔE (kJ/mol) |
| --- | --- | --- |
| 1 | C1-O2-C3-C4 -1°; C5-C6-C7-C8 -2°; C8-N9-S10-C11 157° | 0.00 |
| 2 | C1-O2-C3-C4 -180°; C5-C6-C7-C8 -3°; C8-N9-S10-C11 157° | 0.33 |
| 3 | C1-O2-C3-C4 179°; C5-C6-C7-C8 -152°; C8-N9-S10-C11 -113° | 2.24 |
| 4 | C1-O2-C3-C4 -178°; C5-C6-C7-C8 35°; C8-N9-S10-C11 -114° | 2.66 |

**O=C(Nc1ccccc1)Nc1n[nH]c2cnncc12**

| conformer | shape | ΔE (kJ/mol) |
| --- | --- | --- |
| 1 | O1-C2-N3-C4 0°; C2-N3-C4-C5 -179°; O1-C2-N10-C11 180°; C2-N10-C11-N12 0°; hydrogen bond N3-H···N12 1.92 Å | 0.00 |
| 2 | O1-C2-N3-C4 -175°; C2-N3-C4-C5 -58°; O1-C2-N10-C11 6°; C2-N10-C11-N12 154° | 10.39 |
| 3 | O1-C2-N3-C4 1°; C2-N3-C4-C5 6°; O1-C2-N10-C11 -7°; C2-N10-C11-N12 -148° | 11.66 |
| 4 | O1-C2-N3-C4 5°; C2-N3-C4-C5 1°; O1-C2-N10-C11 178°; C2-N10-C11-N12 -132° | 16.58 |

**CN[C@H]1[C@H]2NCCCS[C@@H]2C[C@]1(O)CNc1ccccc1**

| conformer | shape | ΔE (kJ/mol) |
| --- | --- | --- |
| 1 | C1-N2-C3-C4 141°; C11-C12-O13-H38 97°; C11-C12-C14-N15 174°; C12-C14-N15-C16 180°; C14-N15-C16-C17 164°; hydrogen bond N2-H···N5 2.26 Å; hydrogen bond O13-H···N2 1.87 Å | 0.00 |
| 2 | C1-N2-C3-C4 144°; C11-C12-O13-H38 94°; C11-C12-C14-N15 62°; C12-C14-N15-C16 177°; C14-N15-C16-C17 -163°; hydrogen bond N2-H···N5 2.25 Å; hydrogen bond O13-H···N2 1.90 Å | 5.86 |
| 3 | C1-N2-C3-C4 78°; C11-C12-O13-H38 81°; C11-C12-C14-N15 174°; C12-C14-N15-C16 -178°; C14-N15-C16-C17 161°; hydrogen bond N5-H···N2 2.23 Å; hydrogen bond O13-H···N5 2.18 Å | 9.13 |
| 4 | C1-N2-C3-C4 149°; C11-C12-O13-H38 117°; C11-C12-C14-N15 66°; C12-C14-N15-C16 -85°; C14-N15-C16-C17 -43°; hydrogen bond N2-H···N5 2.07 Å; hydrogen bond O13-H···N2 1.85 Å | 17.19 |
| 5 | C1-N2-C3-C4 94°; C11-C12-O13-H38 76°; C11-C12-C14-N15 69°; C12-C14-N15-C16 175°; C14-N15-C16-C17 -163°; hydrogen bond N5-H···N2 2.21 Å; hydrogen bond O13-H···N5 2.25 Å | 17.88 |

**C=CC[C@H]1CC[C@H]1c1ccc(Cl)cc1**

| conformer | shape | ΔE (kJ/mol) |
| --- | --- | --- |
| 1 | C1-C2-C3-C4 -116°; C2-C3-C4-C5 73°; C6-C7-C8-C9 -13° | 0.00 |
| 2 | C1-C2-C3-C4 122°; C2-C3-C4-C5 178°; C6-C7-C8-C9 -155° | 0.70 |
| 3 | C1-C2-C3-C4 -115°; C2-C3-C4-C5 69°; C6-C7-C8-C9 19° | 1.60 |
| 4 | C1-C2-C3-C4 118°; C2-C3-C4-C5 74°; C6-C7-C8-C9 -13° | 1.67 |
| 5 | C1-C2-C3-C4 2°; C2-C3-C4-C5 75°; C6-C7-C8-C9 -12° | 1.84 |

**C#CN1CC[C@H](CO)CC1=O**

| conformer | shape | ΔE (kJ/mol) |
| --- | --- | --- |
| 1 | C5-C6-C7-O8 62°; C6-C7-O8-H20 180° | 0.00 |
| 2 | C5-C6-C7-O8 61°; C6-C7-O8-H20 73° | 1.46 |